**Calculated conformers (gas phase, atoms numbered as in the SMILES, hydrogens last, ±0.004 eV)**

CSc1onnc1C(=O)OC(O)(O)S[C@H]1CC[C@H]2OCCC[C@@H]21:

conformer: shape | relative energy (eV)
- 1: C1-S2-C3-O4 -1°; N6-C7-C8-O9 -178°; C7-C8-O10-C11 -168°; C8-O10-C11-O12 -52°; O10-C11-O12-H27 53°; C17 on C18 equatorial; C15 on C23 equatorial; hydrogen bond O12-H···O9 1.88 Å | 0.000
- 2: C1-S2-C3-O4 0°; N6-C7-C8-O9 178°; C7-C8-O10-C11 173°; C8-O10-C11-O12 47°; O10-C11-O12-H27 -52°; C17 on C18 equatorial; C15 on C23 equatorial; hydrogen bond O12-H···O9 1.86 Å | 0.048
- 3: C1-S2-C3-O4 1°; N6-C7-C8-O9 179°; C7-C8-O10-C11 177°; C8-O10-C11-O12 -74°; O10-C11-O12-H27 -61°; C17 on C18 equatorial; C15 on C23 equatorial; hydrogen bond O13-H···O9 1.90 Å | 0.082
- 4: C1-S2-C3-O4 0°; N6-C7-C8-O9 -179°; C7-C8-O10-C11 -172°; C8-O10-C11-O12 -52°; O10-C11-O12-H27 58°; C17 on C18 equatorial; C15 on C23 equatorial; hydrogen bond O12-H···O9 1.93 Å | 0.083
- 5: C1-S2-C3-O4 -1°; N6-C7-C8-O9 2°; C7-C8-O10-C11 -174°; C8-O10-C11-O12 -48°; O10-C11-O12-H27 55°; C17 on C18 equatorial; C15 on C23 equatorial; hydrogen bond O12-H···O9 1.87 Å | 0.118

CSc1onnc1[Si](C)(C)C:

- 1: C1-S2-C3-O4 -2°; N6-C7-Si8-C9 177° | 0.000
- 2: C1-S2-C3-O4 -4°; N6-C7-Si8-C9 -3° | 0.006
- 3: C1-S2-C3-O4 -9°; N6-C7-Si8-C9 104° | 0.008

CSc1sc(C(F)(F)F)c(C(=O)C2CCCC2)c1C(C)=O:

- 1: C1-S2-C3-S4 -99°; S4-C5-C6-F7 -143°; C5-C10-C11-O12 -132°; C10-C11-C13-C14 78°; C10-C18-C19-C20 -109° | 0.000
- 2: C1-S2-C3-S4 -99°; S4-C5-C6-F7 -137°; C5-C10-C11-O12 -135°; C10-C11-C13-C14 60°; C10-C18-C19-C20 -109° | 0.001
- 3: C1-S2-C3-S4 -77°; S4-C5-C6-F7 22°; C5-C10-C11-O12 128°; C10-C11-C13-C14 167°; C10-C18-C19-C20 119° | 0.033
- 4: C1-S2-C3-S4 103°; S4-C5-C6-F7 -21°; C5-C10-C11-O12 -137°; C10-C11-C13-C14 111°; C10-C18-C19-C20 46° | 0.069

CSc1snnc1B(O)O:

- 1: C1-S2-C3-S4 -122°; N6-C7-B8-O9 179°; C7-B8-O9-H14 178°; C7-B8-O10-H15 0°; hydrogen bond O10-H···N6 2.28 Å | 0.000
- 2: C1-S2-C3-S4 -112°; N6-C7-B8-O9 -12°; C7-B8-O9-H14 179°; C7-B8-O10-H15 177° | 0.332

15
CSc1snnc1B(O)O conformer 1, 0.000 eV
C -0.443 1.494 -1.866
S 0.490 -0.017 -2.196
C 1.176 -0.337 -0.619
S 2.858 -0.456 -0.425
N 2.755 -0.829 1.203
N 1.527 -0.840 1.590
C 0.596 -0.579 0.614
B -0.895 -0.669 1.086
O -1.917 -0.409 0.229
O -1.156 -1.015 2.370
H 0.221 2.274 -1.506
H -1.245 1.297 -1.163
H -0.860 1.788 -2.827
H -2.768 -0.534 0.656
H -0.338 -1.168 2.854

15
CSc1snnc1B(O)O conformer 2, 0.332 eV
C -1.883 -1.466 -0.466
S -1.059 -1.505 1.142
C 0.572 -1.064 0.673
S 1.826 -2.200 0.772
N 2.995 -1.099 0.274
N 2.475 0.053 0.038
C 1.117 0.137 0.249
B 0.418 1.521 0.037
O 1.224 2.605 -0.090
O -0.947 1.555 -0.006
H -2.907 -1.780 -0.277
H -1.874 -0.459 -0.867
H -1.411 -2.168 -1.148
H 0.775 3.438 -0.237
H -1.323 2.432 -0.094

CSc1snnc1NS(=O)(=O)c1nn[nH]n1:

- 1: C1-S2-C3-S4 77°; N6-C7-N8-S9 -95°; C7-N8-S9-O10 -58°; N8-S9-C12-N13 -92° | 0.000
- 2: C1-S2-C3-S4 -79°; N6-C7-N8-S9 122°; C7-N8-S9-O10 -9°; N8-S9-C12-N13 46° | 0.010
- 3: C1-S2-C3-S4 84°; N6-C7-N8-S9 -32°; C7-N8-S9-O10 -160°; N8-S9-C12-N13 -37° | 0.022
- 4: C1-S2-C3-S4 -108°; N6-C7-N8-S9 8°; C7-N8-S9-O10 -173°; N8-S9-C12-N13 -37° | 0.034

CSc1snnc1S(=O)(=O)N/C(=N/c1nnc(C(=O)O)[nH]1)C(=O)O:

- 1: C1-S2-C3-S4 104°; N6-C7-S8-O9 -4°; C7-S8-N11-C12 -57°; S8-N11-C12-N13 0°; C12-N13-C14-N15 6°; hydrogen bond O20-H···N16 2.20 Å; hydrogen bond O24-H···N15 1.61 Å | 0.000
- 2: C1-S2-C3-S4 104°; N6-C7-S8-O9 -138°; C7-S8-N11-C12 -56°; S8-N11-C12-N13 -1°; C12-N13-C14-N15 5°; hydrogen bond O24-H···N15 1.60 Å | 0.105
- 3: C1-S2-C3-S4 -19°; N6-C7-S8-O9 11°; C7-S8-N11-C12 -35°; S8-N11-C12-N13 -19°; C12-N13-C14-N15 -46° | 0.239
- 4: C1-S2-C3-S4 -124°; N6-C7-S8-O9 62°; C7-S8-N11-C12 -94°; S8-N11-C12-N13 -158°; C12-N13-C14-N15 -34°; hydrogen bond O20-H···N16 2.22 Å; hydrogen bond O24-H···N15 1.69 Å | 0.260
- 5: C1-S2-C3-S4 48°; N6-C7-S8-O9 -53°; C7-S8-N11-C12 80°; S8-N11-C12-N13 174°; C12-N13-C14-N15 -36°; hydrogen bond O20-H···N16 2.19 Å | 0.350